**Calculated deprotonation enthalpies (isolated molecules, 298.15 K, ±1.9 kJ/mol)**

CC(=O)C1=CCC1

| ion formed | atom | deprotonation enthalpy (kJ/mol) |
| --- | --- | --- |
| [CH2-]C(=O)C1=CCC1 | C | 1526.1 |

CC(=O)C1C=C(F)C1

| ion formed | atom | deprotonation enthalpy (kJ/mol) |
| --- | --- | --- |
| [CH2-]C(=O)C1C=C(F)C1 | C | 1515.2 |
| CC(=O)[C-]1C=C(F)C1 | C | 1518.1 |

CC(=O)NC1C=CC1

| ion formed | atom | deprotonation enthalpy (kJ/mol) |
| --- | --- | --- |
| CC(=O)[N-]C1C=CC1 | N | 1499.3 |
| [CH2-]C(=O)NC1C=CC1 | C | 1569.8 |

CC(C)C1C=C(N)C1

| ion formed | atom | deprotonation enthalpy (kJ/mol) |
| --- | --- | --- |
| CC(C)C1C=C([NH-])C1 | N | 1542.2 |

CC1C=C(C(N)=O)C1

| ion formed | atom | deprotonation enthalpy (kJ/mol) |
| --- | --- | --- |
| CC1C=C(C([NH-])=O)C1 | N | 1495.6 |